# Reaction energies (computed, isolated molecules, 298.15 K, ±0.7 kcal/mol)

| reaction | type | ΔH (kcal/mol) |
| --- | --- | --- |
| O=CC1CCCC([N+](=O)[O-])N1 + ClCl (chlorine) = O=CC1CCCC(Cl)([N+](=O)[O-])N1 + Cl (hydrogen chloride) | chlorination of a saturated carbon | -27.8 |
| O=CC1CCCC([N+](=O)[O-])N1 + C (methane) = C=O (formaldehyde) + CC1CCCC([N+](=O)[O-])N1 | exchange of groups with methane | 8.5 |